Acidities, computed (isolated molecules, 298.15 K, ±1.8 kJ/mol)

**OCC(S)CO**

| ion formed | atom | deprotonation enthalpy (kJ/mol) |
| --- | --- | --- |
| OCC([S-])CO | S | 1403 |

**Cc1ccc(F)cc1S**

| ion formed | atom | deprotonation enthalpy (kJ/mol) |
| --- | --- | --- |
| Cc1ccc(F)cc1[S-] | S | 1399 |

**C#CCBCC#N**

| ion formed | atom | deprotonation enthalpy (kJ/mol) |
| --- | --- | --- |
| C#CCB[CH-]C#N | C | 1379 |

**CNC(=O)CS**

| ion formed | atom | deprotonation enthalpy (kJ/mol) |
| --- | --- | --- |
| CNC(=O)C[S-] | S | 1425 |
| C[N-]C(=O)CS | N | 1476 |
| CNC(=O)[CH-]S | C | 1521 |